# Computed conformers (gas phase, atoms numbered as in the SMILES, hydrogens last, ±0.004 eV)

## CP(C)C/C(O)=C\[N+](=O)[O-]

conformer: shape | ΔE (eV)
1: C1-P2-C4-C5 -176°; P2-C4-C5-O6 -62°; C4-C5-O6-H19 16°; C5-C7-N8-O9 -13° | 0.000
2: C1-P2-C4-C5 -53°; P2-C4-C5-O6 -87°; C4-C5-O6-H19 179°; C5-C7-N8-O9 1° | 0.008

## CO/N=C/C=C\[SiH3]

1: C1-O2-N3-C4 -180°; N3-C4-C5-C6 -180° | 0.000
2: C1-O2-N3-C4 -179°; N3-C4-C5-C6 9° | 0.035

## CC[C@H]1CN[C@](CN)(C(=O)OC)[C@H](NC(=O)c2nnno2)C[C@H]1Cl

1: C1-C2-C3-C4 175°; N5-C6-C7-N8 61°; C6-C7-N8-H36 -148°; N5-C6-C9-O10 -123°; C6-C9-O11-C12 180°; hydrogen bond N8-H···O16 2.25 Å; hydrogen bond N14-H···O10 2.22 Å | 0.000
2: C1-C2-C3-C4 179°; N5-C6-C7-N8 -60°; C6-C7-N8-H36 64°; N5-C6-C9-O10 178°; C6-C9-O11-C12 177°; hydrogen bond N14-H···O10 1.97 Å | 0.083
3: C1-C2-C3-C4 180°; N5-C6-C7-N8 -55°; C6-C7-N8-H36 -59°; N5-C6-C9-O10 -54°; C6-C9-O11-C12 174° | 0.121
4: C1-C2-C3-C4 165°; N5-C6-C7-N8 167°; C6-C7-N8-H36 66°; N5-C6-C9-O10 15°; C6-C9-O11-C12 179°; hydrogen bond N5-H···O10 2.10 Å | 0.227